Calculated deprotonation enthalpies (isolated molecules, 298.15 K, ±2 kJ/mol):

OCCC=Cc1ccccc1:

ion formed,atom,deprotonation enthalpy (kJ/mol)
[O-]CCC=Cc1ccccc1,O,1547.6

SC=CCC1CC1:

ion formed,atom,deprotonation enthalpy (kJ/mol)
[S-]C=CCC1CC1,S,1434.2

SC=CCCc1ccccc1:

ion formed,atom,deprotonation enthalpy (kJ/mol)
[S-]C=CCCc1ccccc1,S,1423.3

SCC=CCCl:

ion formed,atom,deprotonation enthalpy (kJ/mol)
[S-]CC=CCCl,S,1452.3

SCC=Cc1ccncc1:

ion formed,atom,deprotonation enthalpy (kJ/mol)
[S-]CC=Cc1ccncc1,S,1440.3

[N-]=[N+]=CC=CCC(N)=O:

ion formed,atom,deprotonation enthalpy (kJ/mol)
[N-]=[N+]=CC=CCC([NH-])=O,N,1479.9
[N-]=[N+]=CC=C[CH-]C(N)=O,C,1480.9